**Calculated molecules in contact (gas phase, best geometry found, against the relaxed molecules far apart, machine-learned potential, ±0.1 kcal/mol)**

pair,interaction energy (kcal/mol),closest contact
[SiH3][C@@H]1CCO1 with ClC(Cl)Cl,-6.3,O···H 2.10 Å

18
[SiH3][C@@H]1CCO1 and ClC(Cl)Cl, interaction energy -6.3 kcal/mol
Si -1.466 2.074 0.933
C -0.074 0.918 0.420
C 0.835 1.355 -0.748
C 0.320 0.096 -1.454
O -0.597 -0.202 -0.371
H -0.901 3.195 1.713
H -2.460 1.354 1.749
H -2.102 2.599 -0.291
H 0.493 0.538 1.274
H 1.898 1.372 -0.531
H 0.545 2.286 -1.229
H -0.215 0.247 -2.390
H 1.057 -0.699 -1.573
Cl 1.971 -2.204 0.993
C 0.450 -2.949 0.490
Cl -0.133 -4.063 1.719
Cl 0.648 -3.768 -1.057
H -0.268 -2.149 0.355